Bonds broken and formed (computed, isolated molecules, 298.15 K, bond dissociation enthalpies in kcal/mol, ±0.5 kcal/mol)

CS(=O)(=O)COCBr + hydrogen, [H][H] → OCBr + dimethyl sulfone, CS(C)(=O)=O
Broken: O-C in CS(=O)(=O)COCBr 86.0, H-H in hydrogen, [H][H] 104.1
Formed: O-H in OCBr 105.0, C-H in dimethyl sulfone, CS(C)(=O)=O 104.6
ΔH = 190.1 - 209.6 = -19.5 kcal/mol